Computed conformers (gas phase, atoms numbered as in the SMILES, hydrogens last, from a machine-learned potential, ±0.1 kcal/mol)

CCO[C@@H]1[C@@H](O)Oc2nnsc2[C@@H]1C(=O)Nc1ccco1

conformer: shape, ΔE (kcal/mol)
1: C1-C2-O3-C4 -164°; C2-O3-C4-C5 -63°; C4-C5-O6-H29 -178°; C12-C13-C14-O15 66°; C13-C14-N16-C17 179°; hydrogen bond N16-H···O3 1.89 Å, 0.00
2: C1-C2-O3-C4 -172°; C2-O3-C4-C5 -135°; C4-C5-O6-H29 -177°; C12-C13-C14-O15 150°; C13-C14-N16-C17 -170°, 0.05
3: C1-C2-O3-C4 79°; C2-O3-C4-C5 -134°; C4-C5-O6-H29 -178°; C12-C13-C14-O15 154°; C13-C14-N16-C17 -173°, 1.13
4: C1-C2-O3-C4 -81°; C2-O3-C4-C5 -97°; C4-C5-O6-H29 -178°; C12-C13-C14-O15 43°; C13-C14-N16-C17 -177°; hydrogen bond N16-H···O3 1.84 Å, 3.24

C(=C/CC1CC1)/Cc1ccccc1

1: C1-C2-C3-C4 113°; C2-C3-C4-C5 -158°; C2-C1-C7-C8 -118°; C1-C7-C8-C9 41°, 0.00
2: C1-C2-C3-C4 122°; C2-C3-C4-C5 82°; C2-C1-C7-C8 -114°; C1-C7-C8-C9 60°, 0.20
3: C1-C2-C3-C4 -115°; C2-C3-C4-C5 -153°; C2-C1-C7-C8 116°; C1-C7-C8-C9 99°, 0.32
4: C1-C2-C3-C4 116°; C2-C3-C4-C5 -154°; C2-C1-C7-C8 116°; C1-C7-C8-C9 106°, 0.57

C=Cc1cccnc1NC(=O)c1cnnn1CCCc1nnon1

1: C1-C2-C3-C4 26°; N7-C8-N9-C10 -125°; C8-N9-C10-O11 -6°; N9-C10-C12-C13 8°; N15-N16-C17-C18 80°, 0.00
2: C1-C2-C3-C4 -33°; N7-C8-N9-C10 -27°; C8-N9-C10-O11 153°; N9-C10-C12-C13 -33°; N15-N16-C17-C18 85°, 0.01
3: C1-C2-C3-C4 -33°; N7-C8-N9-C10 -122°; C8-N9-C10-O11 -12°; N9-C10-C12-C13 12°; N15-N16-C17-C18 -103°, 0.40
4: C1-C2-C3-C4 25°; N7-C8-N9-C10 -125°; C8-N9-C10-O11 -11°; N9-C10-C12-C13 9°; N15-N16-C17-C18 -101°, 0.59
5: C1-C2-C3-C4 -32°; N7-C8-N9-C10 -123°; C8-N9-C10-O11 -11°; N9-C10-C12-C13 13°; N15-N16-C17-C18 95°, 1.09

O=C(/C=C/[SiH3])OCc1ccc(C(F)(F)F)cc1

1: O1-C2-C3-C4 1°; O1-C2-O6-C7 1°; C2-O6-C7-C8 87°; O6-C7-C8-C9 85°; C10-C11-C12-F13 66°, 0.00
2: O1-C2-C3-C4 2°; O1-C2-O6-C7 2°; C2-O6-C7-C8 86°; O6-C7-C8-C9 84°; C10-C11-C12-F13 152°, 0.01
3: O1-C2-C3-C4 -174°; O1-C2-O6-C7 3°; C2-O6-C7-C8 85°; O6-C7-C8-C9 82°; C10-C11-C12-F13 151°, 0.61
4: O1-C2-C3-C4 2°; O1-C2-O6-C7 0°; C2-O6-C7-C8 -179°; O6-C7-C8-C9 90°; C10-C11-C12-F13 31°, 0.78
5: O1-C2-C3-C4 -1°; O1-C2-O6-C7 0°; C2-O6-C7-C8 -180°; O6-C7-C8-C9 -100°; C10-C11-C12-F13 45°, 0.79

O=C(/C=C\[SiH3])OCc1ccc(C(F)(F)F)cc1

1: O1-C2-C3-C4 1°; O1-C2-O6-C7 2°; C2-O6-C7-C8 84°; O6-C7-C8-C9 77°; C10-C11-C12-F13 -54°, 0.00
2: O1-C2-C3-C4 1°; O1-C2-O6-C7 1°; C2-O6-C7-C8 85°; O6-C7-C8-C9 82°; C10-C11-C12-F13 150°, 0.00
3: O1-C2-C3-C4 -1°; O1-C2-O6-C7 1°; C2-O6-C7-C8 86°; O6-C7-C8-C9 86°; C10-C11-C12-F13 -140°, 0.01
4: O1-C2-C3-C4 -1°; O1-C2-O6-C7 2°; C2-O6-C7-C8 81°; O6-C7-C8-C9 76°; C10-C11-C12-F13 96°, 0.01
5: O1-C2-C3-C4 0°; O1-C2-O6-C7 0°; C2-O6-C7-C8 -179°; O6-C7-C8-C9 92°; C10-C11-C12-F13 -155°, 0.80

O=C[C@@H]1C[C@@H](CO)OC1=O

1: O1-C2-C3-C4 -3°; C4-C5-C6-O7 56°; C5-C6-O7-H18 66°, 0.00
2: O1-C2-C3-C4 -9°; C4-C5-C6-O7 54°; C5-C6-O7-H18 83°, 0.24
3: O1-C2-C3-C4 -9°; C4-C5-C6-O7 48°; C5-C6-O7-H18 162°, 0.68
4: O1-C2-C3-C4 -9°; C4-C5-C6-O7 175°; C5-C6-O7-H18 -54°, 1.18
5: O1-C2-C3-C4 -1°; C4-C5-C6-O7 -61°; C5-C6-O7-H18 -77°, 2.48